Conformers, calculated (isolated molecules, atoms numbered as in the SMILES, hydrogens last, from a machine-learned potential, ±0.1 kcal/mol):

**C[S@@](=O)C[C@@H](CC=O)B(O)O**

| conformer | shape | relative energy (kcal/mol) |
| --- | --- | --- |
| 1 | C1-S2-C4-C5 -174°; S2-C4-C5-C6 -49°; C4-C5-C6-C7 -156°; C5-C6-C7-O8 1°; C4-C5-B9-O10 153°; hydrogen bond O10-H···O8 2.05 Å; hydrogen bond O11-H···O3 1.77 Å | 0.00 |
| 2 | C1-S2-C4-C5 -173°; S2-C4-C5-C6 -47°; C4-C5-C6-C7 -148°; C5-C6-C7-O8 23°; C4-C5-B9-O10 147°; hydrogen bond O11-H···O3 1.73 Å | 1.03 |
| 3 | C1-S2-C4-C5 -154°; S2-C4-C5-C6 -64°; C4-C5-C6-C7 -162°; C5-C6-C7-O8 117°; C4-C5-B9-O10 50° | 5.18 |

**C[C@@H](N)C(=O)NCc1ccc(C(F)(F)F)cc1**

| conformer | shape | relative energy (kcal/mol) |
| --- | --- | --- |
| 1 | C1-C2-N3-H22 -37°; C1-C2-C4-O5 75°; C2-C4-N6-C7 179°; C4-N6-C7-C8 93°; N6-C7-C8-C9 112° | 0.00 |
| 2 | C1-C2-N3-H22 -38°; C1-C2-C4-O5 76°; C2-C4-N6-C7 178°; C4-N6-C7-C8 95°; N6-C7-C8-C9 -57° | 0.13 |
| 3 | C1-C2-N3-H22 37°; C1-C2-C4-O5 39°; C2-C4-N6-C7 179°; C4-N6-C7-C8 -90°; N6-C7-C8-C9 73°; hydrogen bond N6-H···N3 2.13 Å | 0.34 |
| 4 | C1-C2-N3-H22 38°; C1-C2-C4-O5 43°; C2-C4-N6-C7 -175°; C4-N6-C7-C8 90°; N6-C7-C8-C9 109° | 0.35 |
| 5 | C1-C2-N3-H22 40°; C1-C2-C4-O5 38°; C2-C4-N6-C7 -180°; C4-N6-C7-C8 -94°; N6-C7-C8-C9 -114°; hydrogen bond N6-H···N3 2.12 Å | 0.41 |

**C#Cc1cc2c([Si](C)(C)C)c(Cl)nc(N)c2nc1B(O)OC(N)=O**

| conformer | shape | relative energy (kcal/mol) |
| --- | --- | --- |
| 1 | C5-C6-Si7-C8 1°; N13-C14-N15-H36 -173°; N17-C18-B19-O20 -29°; C18-B19-O20-H38 179°; C18-B19-O21-C22 179°; hydrogen bond O20-H···O24 1.85 Å | 0.00 |
| 2 | C5-C6-Si7-C8 50°; N13-C14-N15-H36 -11°; N17-C18-B19-O20 169°; C18-B19-O20-H38 -179°; C18-B19-O21-C22 179°; hydrogen bond O20-H···O24 1.81 Å | 1.04 |
| 3 | C5-C6-Si7-C8 1°; N13-C14-N15-H36 -166°; N17-C18-B19-O20 32°; C18-B19-O20-H38 -2°; C18-B19-O21-C22 30° | 2.77 |
| 4 | C5-C6-Si7-C8 176°; N13-C14-N15-H36 -180°; N17-C18-B19-O20 -178°; C18-B19-O20-H38 0°; C18-B19-O21-C22 179°; hydrogen bond N23-H···O20 1.96 Å | 4.68 |
| 5 | C5-C6-Si7-C8 72°; N13-C14-N15-H36 171°; N17-C18-B19-O20 50°; C18-B19-O20-H38 -177°; C18-B19-O21-C22 17° | 5.45 |